Computed bond lengths and angles (isolated molecules, atoms numbered as in the SMILES, hydrogens last):

COCOC(=O)NCOC(C)=O:

bond,length (Å)
C1-O2,1.420
O2-C3,1.377
C3-O4,1.435
O4-C5,1.351
C5=O6,1.207
C5-N7,1.363
N7-C8,1.418
C8-O9,1.441
O9-C10,1.346
C10-C11,1.497
C10=O12,1.207

angle,value (degrees)
C1-O2-C3,113.8
O2-C3-O4,111.8
C3-O4-C5,116.6
O4-C5-O6,125.5
O4-C5-N7,109.4
O6-C5-N7,125.1
C5-N7-C8,120.6
N7-C8-O9,113.2
C8-O9-C10,114.1
O9-C10-C11,111.4
O9-C10-O12,123.0
C11-C10-O12,125.6

COCOC(=O)NCc1ccccc1:

bond,length (Å)
C1-O2,1.419
O2-C3,1.380
C3-O4,1.431
O4-C5,1.357
C5=O6,1.211
C5-N7,1.354
N7-C8,1.452
C8-C9,1.508
C9:C10,1.392
C10:C11,1.392
C11:C12,1.389
C12:C13,1.393
C13:C14,1.389
C14:C9,1.397

angle,value (degrees)
C1-O2-C3,113.6
O2-C3-O4,111.6
C3-O4-C5,116.5
O4-C5-O6,124.9
O4-C5-N7,109.6
O6-C5-N7,125.4
C5-N7-C8,120.8
N7-C8-C9,113.2
C8-C9-C10,120.6
C8-C9-C14,120.3
C10-C9-C14,119.1
C9-C10-C11,120.6
C10-C11-C12,119.9
C11-C12-C13,119.8

CS(=O)(=O)CNC(=O)OCBr:

bond,length (Å)
C1-S2,1.764
S2=O3,1.435
S2=O4,1.432
S2-C5,1.796
C5-N6,1.430
N6-C7,1.356
C7=O8,1.205
C7-O9,1.363
O9-C10,1.397
C10-Br11,1.946

angle,value (degrees)
C1-S2-O3,108.4
C1-S2-O4,109.0
C1-S2-C5,104.4
O3-S2-O4,120.6
O3-S2-C5,106.5
O4-S2-C5,106.7
S2-C5-N6,112.3
C5-N6-C7,119.9
N6-C7-O8,126.0
N6-C7-O9,109.5
O8-C7-O9,124.5
C7-O9-C10,114.5
O9-C10-Br11,111.0

CS(=O)(=O)CNC(=O)OCCN:

bond,length (Å)
C1-S2,1.765
S2=O3,1.436
S2=O4,1.433
S2-C5,1.796
C5-N6,1.426
N6-C7,1.364
C7=O8,1.210
C7-O9,1.342
O9-C10,1.443
C10-C11,1.509
C11-N12,1.459

angle,value (degrees)
C1-S2-O3,108.2
C1-S2-O4,108.8
C1-S2-C5,104.4
O3-S2-O4,120.5
O3-S2-C5,106.9
O4-S2-C5,106.9
S2-C5-N6,112.8
C5-N6-C7,120.5
N6-C7-O8,124.6
N6-C7-O9,109.9
O8-C7-O9,125.6
C7-O9-C10,115.3
O9-C10-C11,110.5
C10-C11-N12,109.8

CS(=O)(=O)CNC(=O)OCCl:

bond,length (Å)
C1-S2,1.764
S2=O3,1.432
S2=O4,1.435
S2-C5,1.795
C5-N6,1.428
N6-C7,1.355
C7=O8,1.205
C7-O9,1.361
O9-C10,1.402
C10-Cl11,1.777

angle,value (degrees)
C1-S2-O3,108.9
C1-S2-O4,108.3
C1-S2-C5,104.1
O3-S2-O4,120.6
O3-S2-C5,106.8
O4-S2-C5,106.9
S2-C5-N6,112.6
C5-N6-C7,120.6
N6-C7-O8,125.8
N6-C7-O9,109.4
O8-C7-O9,124.7
C7-O9-C10,114.8
O9-C10-Cl11,111.0

CS(=O)(=O)CNC(=O)OCO:

bond,length (Å)
C1-S2,1.764
S2=O3,1.435
S2=O4,1.432
S2-C5,1.795
C5-N6,1.428
N6-C7,1.357
C7=O8,1.215
C7-O9,1.340
O9-C10,1.441
C10-O11,1.378

angle,value (degrees)
C1-S2-O3,108.3
C1-S2-O4,108.9
C1-S2-C5,104.2
O3-S2-O4,120.6
O3-S2-C5,106.7
O4-S2-C5,106.8
S2-C5-N6,112.4
C5-N6-C7,120.7
N6-C7-O8,124.7
N6-C7-O9,110.8
O8-C7-O9,124.5
C7-O9-C10,113.2
O9-C10-O11,112.3